**Electron affinities of radicals (calculated, isolated molecules, 298.15 K, ±0.02 eV)**

radical	anion	electron affinity (eV)
C#CC[C](C)C(N)=O	C#CC[C-](C)C(N)=O	1.509
C#CCC(C)C([NH])=O	C#CCC(C)C([NH-])=O	3.050
[C]#CCC(C)C(N)=O	[C-]#CCC(C)C(N)=O	3.503